**Computed conformers (gas phase, atoms numbered as in the SMILES, hydrogens last, ±0.004 eV)**

C#CNS(=O)(=O)c1csnn1

| conformer | shape | ΔE (eV) |
| --- | --- | --- |
| 1 | C2-N3-S4-O5 175°; N3-S4-C7-C8 -121° | 0.000 |
| 2 | C2-N3-S4-O5 43°; N3-S4-C7-C8 -113° | 0.094 |

Nc1nnncc1NC[C@@H]1CN[C@@H]2CNC[C@@H]3NCCC[C@]32C1

| conformer | shape | ΔE (eV) |
| --- | --- | --- |
| 1 | H24-N1-C2-N3 138°; C6-C7-N8-C9 16°; C7-N8-C9-C10 66°; N8-C9-C10-C11 -175°; C9 on C10 equatorial; C14 on C13 axial; C21 on C22 axial; C17 on C22 equatorial; N12 on C13 equatorial; N18 on C17 equatorial; C21 on C22 equatorial; C23 on C22 axial; C16 on C17 equatorial; C23 on C22 axial; C13 on C22 equatorial | 0.000 |
| 2 | H24-N1-C2-N3 -139°; C6-C7-N8-C9 -11°; C7-N8-C9-C10 -176°; N8-C9-C10-C11 -173°; C9 on C10 equatorial; C14 on C13 axial; C21 on C22 axial; C17 on C22 equatorial; N12 on C13 equatorial; N18 on C17 equatorial; C21 on C22 equatorial; C23 on C22 axial; C16 on C17 equatorial; C23 on C22 axial; C13 on C22 equatorial | 0.096 |
| 3 | H24-N1-C2-N3 136°; C6-C7-N8-C9 14°; C7-N8-C9-C10 89°; N8-C9-C10-C11 -63°; C9 on C10 equatorial; C14 on C13 axial; C21 on C22 axial; C17 on C22 equatorial; N12 on C13 equatorial; N18 on C17 equatorial; C21 on C22 equatorial; C23 on C22 axial; C16 on C17 equatorial; C23 on C22 axial; C13 on C22 equatorial | 0.128 |
| 4 | H24-N1-C2-N3 16°; C6-C7-N8-C9 115°; C7-N8-C9-C10 157°; N8-C9-C10-C11 61°; C9 on C10 equatorial; C14 on C13 axial; C21 on C22 axial; C17 on C22 equatorial; N12 on C13 equatorial; N18 on C17 equatorial; C21 on C22 equatorial; C23 on C22 axial; C16 on C17 equatorial; C23 on C22 axial; C13 on C22 equatorial | 0.128 |

Nc1nnncc1NC[C@@H]1CN[C@@H]2CNC[C@H]3NCCC[C@]32C1

| conformer | shape | ΔE (eV) |
| --- | --- | --- |
| 1 | H24-N1-C2-N3 -10°; C6-C7-N8-C9 -8°; C7-N8-C9-C10 83°; N8-C9-C10-C11 -175° | 0.000 |
| 2 | H24-N1-C2-N3 -9°; C6-C7-N8-C9 -16°; C7-N8-C9-C10 -67°; N8-C9-C10-C11 -59° | 0.002 |
| 3 | H24-N1-C2-N3 8°; C6-C7-N8-C9 16°; C7-N8-C9-C10 85°; N8-C9-C10-C11 69° | 0.029 |
| 4 | H24-N1-C2-N3 137°; C6-C7-N8-C9 19°; C7-N8-C9-C10 63°; N8-C9-C10-C11 176° | 0.082 |
| 5 | H24-N1-C2-N3 9°; C6-C7-N8-C9 14°; C7-N8-C9-C10 93°; N8-C9-C10-C11 -61° | 0.083 |

OCCCc1cccc(O)c1

| conformer | shape | ΔE (eV) |
| --- | --- | --- |
| 1 | H12-O1-C2-C3 -177°; O1-C2-C3-C4 -59°; C2-C3-C4-C5 -59°; C3-C4-C5-C6 -78°; C8-C9-O10-H22 -178° | 0.000 |
| 2 | H12-O1-C2-C3 66°; O1-C2-C3-C4 56°; C2-C3-C4-C5 60°; C3-C4-C5-C6 85°; C8-C9-O10-H22 -179° | 0.002 |
| 3 | H12-O1-C2-C3 -64°; O1-C2-C3-C4 -59°; C2-C3-C4-C5 -64°; C3-C4-C5-C6 97°; C8-C9-O10-H22 0° | 0.020 |
| 4 | H12-O1-C2-C3 67°; O1-C2-C3-C4 58°; C2-C3-C4-C5 63°; C3-C4-C5-C6 82°; C8-C9-O10-H22 -1° | 0.027 |
| 5 | H12-O1-C2-C3 -179°; O1-C2-C3-C4 62°; C2-C3-C4-C5 179°; C3-C4-C5-C6 87°; C8-C9-O10-H22 1° | 0.035 |

C#C[C@@H](N)C(=O)NCC(=O)O

| conformer | shape | ΔE (eV) |
| --- | --- | --- |
| 1 | C2-C3-N4-H14 41°; C2-C3-C5-O6 42°; C3-C5-N7-C8 -178°; C5-N7-C8-C9 -172°; N7-C8-C9-O10 -2° | 0.000 |
| 2 | C2-C3-N4-H14 -163°; C2-C3-C5-O6 87°; C3-C5-N7-C8 -168°; C5-N7-C8-C9 82°; N7-C8-C9-O10 2°; hydrogen bond N7-H···N4 2.16 Å | 0.002 |
| 3 | C2-C3-N4-H14 -157°; C2-C3-C5-O6 80°; C3-C5-N7-C8 180°; C5-N7-C8-C9 168°; N7-C8-C9-O10 2° | 0.008 |
| 4 | C2-C3-N4-H14 -67°; C2-C3-C5-O6 27°; C3-C5-N7-C8 169°; C5-N7-C8-C9 -82°; N7-C8-C9-O10 -4°; hydrogen bond N7-H···N4 2.14 Å | 0.010 |
| 5 | C2-C3-N4-H14 43°; C2-C3-C5-O6 36°; C3-C5-N7-C8 174°; C5-N7-C8-C9 -116°; N7-C8-C9-O10 -2°; hydrogen bond N7-H···N4 2.12 Å | 0.013 |

CC(C)COC(=O)C[N+](=O)[O-]

| conformer | shape | ΔE (eV) |
| --- | --- | --- |
| 1 | C1-C2-C4-O5 -175°; C2-C4-O5-C6 -176°; C4-O5-C6-O7 -1°; O5-C6-C8-N9 -6°; C6-C8-N9-O10 95° | 0.000 |
| 2 | C1-C2-C4-O5 59°; C2-C4-O5-C6 83°; C4-O5-C6-O7 1°; O5-C6-C8-N9 179°; C6-C8-N9-O10 92° | 0.019 |
| 3 | C1-C2-C4-O5 175°; C2-C4-O5-C6 178°; C4-O5-C6-O7 0°; O5-C6-C8-N9 180°; C6-C8-N9-O10 90° | 0.023 |
| 4 | C1-C2-C4-O5 174°; C2-C4-O5-C6 105°; C4-O5-C6-O7 1°; O5-C6-C8-N9 175°; C6-C8-N9-O10 95° | 0.034 |